Bond dissociation enthalpy by substituent, calculated (isolated molecules, 298.15 K, from a machine-learned potential, ±2 kJ/mol)

substituent	molecule	product	bond dissociation enthalpy (kJ/mol)
dimethylamino	CN(C)C(=N)CC(F)F	CN(C)C(=[N])CC(F)F + [H]	399
propynyl	CC#CC(=N)CC(F)F	CC#CC(=[N])CC(F)F + [H]	392
amino	N=C(N)CC(F)F	[N]=C(N)CC(F)F + [H]	402
difluoromethyl	N=C(CC(F)F)C(F)F	[N]=C(CC(F)F)C(F)F + [H]	393
trifluoromethyl	N=C(CC(F)F)C(F)(F)F	[N]=C(CC(F)F)C(F)(F)F + [H]	395
2-hydroxyethyl	N=C(CCO)CC(F)F	[N]=C(CCO)CC(F)F + [H]	387
2-oxopropyl	CC(=O)CC(=N)CC(F)F	CC(=O)CC(=[N])CC(F)F + [H]	382
H	N=CCC(F)F	[N]=CCC(F)F + [H]	379

substituent	molecule	product	bond dissociation enthalpy (kJ/mol)
fluoro	CC(=O)Oc1cccc(CCF)c1	[CH2]c1cccc(OC(C)=O)c1 + [CH2]F	335
carboxy	CC(=O)Oc1cccc(CCC(=O)O)c1	[CH2]c1cccc(OC(C)=O)c1 + [CH2]C(=O)O	318
methyl	CCCc1cccc(OC(C)=O)c1	[CH2]C + [CH2]c1cccc(OC(C)=O)c1	323
carbamoyl	CC(=O)Oc1cccc(CCC(N)=O)c1	[CH2]c1cccc(OC(C)=O)c1 + [CH2]C(N)=O	324
aminomethyl	CC(=O)Oc1cccc(CCCN)c1	[CH2]c1cccc(OC(C)=O)c1 + [CH2]CN	333
tert-butyl	CC(=O)Oc1cccc(CCC(C)(C)C)c1	[CH2]c1cccc(OC(C)=O)c1 + [CH2]C(C)(C)C	324
bromo	CC(=O)Oc1cccc(CCBr)c1	[CH2]c1cccc(OC(C)=O)c1 + [CH2]Br	327
methylsulfonyl	CC(=O)Oc1cccc(CCS(C)(=O)=O)c1	[CH2]c1cccc(OC(C)=O)c1 + [CH2]S(C)(=O)=O	348
hydroxymethyl	CC(=O)Oc1cccc(CCCO)c1	[CH2]c1cccc(OC(C)=O)c1 + [CH2]CO	337
hydroxy	CC(=O)Oc1cccc(CCO)c1	[CH2]c1cccc(OC(C)=O)c1 + [CH2]O	321
acetyl	CC(=O)CCc1cccc(OC(C)=O)c1	[CH2]C(C)=O + [CH2]c1cccc(OC(C)=O)c1	306
H	CCc1cccc(OC(C)=O)c1	[CH3] + [CH2]c1cccc(OC(C)=O)c1	325

substituent	molecule	product	bond dissociation enthalpy (kJ/mol)
4-aminophenyl	Nc1ccc(C(N)CC2CC2)cc1	[NH]C(CC1CC1)c1ccc(N)cc1 + [H]	421
2-hydroxyethyl	NC(CCO)CC1CC1	[NH]C(CCO)CC1CC1 + [H]	425
methoxymethyl	COCC(N)CC1CC1	COCC([NH])CC1CC1 + [H]	422
H	NCCC1CC1	[NH]CCC1CC1 + [H]	416
2-oxopropyl	CC(=O)CC(N)CC1CC1	CC(=O)CC([NH])CC1CC1 + [H]	425
cyano	N#CC(N)CC1CC1	N#CC([NH])CC1CC1 + [H]	430
hydroxymethyl	NC(CO)CC1CC1	[NH]C(CO)CC1CC1 + [H]	421
2-furyl	NC(CC1CC1)c1ccco1	[NH]C(CC1CC1)c1ccco1 + [H]	425
fluoromethyl	NC(CF)CC1CC1	[NH]C(CF)CC1CC1 + [H]	426
allyl	C=CCC(N)CC1CC1	C=CCC([NH])CC1CC1 + [H]	421
propargyl	C#CCC(N)CC1CC1	C#CCC([NH])CC1CC1 + [H]	423
cyanomethyl	N#CCC(N)CC1CC1	N#CCC([NH])CC1CC1 + [H]	424